## Vibrations (computed, gas phase, harmonic)

### COc1cc(Cc2ccccc2)on1, C11H11NO2

Harmonic vibrations (cm^-1): 5, 31, 51, 101, 177, 192, 197, 260, 294, 345, 393, 409, 461, 505, 562, 627, 640, 685, 707, 718, 740, 783, 799, 840, 857, 906, 936, 963, 987, 1004, 1006, 1020, 1033, 1051, 1062, 1099, 1160, 1172, 1177, 1187, 1201, 1227, 1232, 1314, 1339, 1341, 1366, 1457, 1477, 1490, 1496, 1504, 1513, 1534, 1567, 1635, 1654, 1667, 3054, 3060, 3118, 3132, 3172, 3176, 3181, 3190, 3198, 3209, 3287
Zero-point energy: 526 kJ/mol
Entropy at 298.15 K (vibrations below 60 cm^-1 counted as 60): 457.9 J/(mol K)
Rotational constants (GHz): 1.756, 0.323, 0.317

### CC/C=C\Cl, C4H7Cl

Harmonic vibrations (cm^-1): 33, 196, 246, 269, 488, 572, 724, 760, 801, 908, 949, 1041, 1098, 1127, 1247, 1303, 1333, 1385, 1415, 1495, 1507, 1514, 1681, 3040, 3044, 3101, 3121, 3126, 3155, 3229
Zero-point energy: 263 kJ/mol
Entropy at 298.15 K (vibrations below 60 cm^-1 counted as 60): 329.2 J/(mol K)
Rotational constants (GHz): 8.897, 1.988, 1.767

### Nc1nc(/N=C/[C@@H]2CCCNCC2)co1, C10H16N4O

Harmonic vibrations (cm^-1): 27, 46, 67, 105, 137, 161, 190, 220, 247, 271, 307, 344, 354, 402, 418, 432, 477, 522, 538, 578, 604, 656, 716, 727, 734, 762, 806, 826, 830, 886, 896, 920, 955, 964, 982, 1005, 1043, 1047, 1057, 1094, 1118, 1125, 1152, 1157, 1203, 1218, 1237, 1251, 1264, 1275, 1309, 1312, 1327, 1342, 1369, 1381, 1388, 1400, 1419, 1424, 1448, 1479, 1486, 1492, 1506, 1510, 1523, 1618, 1641, 1685, 1704, 2958, 2968, 3006, 3015, 3028, 3042, 3055, 3057, 3068, 3073, 3080, 3105, 3318, 3560, 3587, 3700
Zero-point energy: 698 kJ/mol
Entropy at 298.15 K (vibrations below 60 cm^-1 counted as 60): 489.9 J/(mol K)
Rotational constants (GHz): 1.889, 0.221, 0.205

### Nc1nc(/N=C\[C@@H]2CCCNCC2)co1, C10H16N4O

Harmonic vibrations (cm^-1): 21, 40, 62, 111, 147, 163, 200, 243, 256, 299, 304, 333, 351, 379, 409, 456, 513, 524, 543, 580, 609, 669, 696, 721, 743, 755, 777, 792, 847, 887, 888, 926, 951, 962, 968, 995, 1039, 1049, 1075, 1105, 1124, 1130, 1151, 1161, 1197, 1219, 1227, 1240, 1272, 1281, 1300, 1309, 1329, 1348, 1370, 1378, 1391, 1407, 1422, 1440, 1451, 1473, 1484, 1486, 1504, 1508, 1522, 1615, 1619, 1685, 1703, 2952, 2972, 3018, 3036, 3041, 3052, 3062, 3074, 3076, 3080, 3089, 3098, 3317, 3560, 3582, 3694
Zero-point energy: 699 kJ/mol
Entropy at 298.15 K (vibrations below 60 cm^-1 counted as 60): 486.6 J/(mol K)
Rotational constants (GHz): 1.191, 0.322, 0.276